Relaxed molecules: calculated positions (Å); atoms in the order of the SMILES, hydrogens last

# C#CC[C@H](F)C[S@](C)=O

Bonds of each atom but hydrogen, with their lengths:
C1: C2 1.204, H10 1.061
C2: C1 1.204, C3 1.460
C3: C2 1.460, C4 1.522, H11 1.091, H12 1.090
C4: C3 1.522, F5 1.391, C6 1.511, H13 1.091
F5: C4 1.391
C6: C4 1.511, S7 1.811, H14 1.090, H15 1.091
S7: C6 1.811, C8 1.795, O9 1.482
C8: S7 1.795, H16 1.087, H17 1.089, H18 1.089
O9: S7 1.482

Double bond: S7=O9
Triple bond: C1#C2

Angles: C1–C2–C3 178°, C2–C3–C4 112°, C3–C4–F5 107°, C3–C4–C6 113°, F5–C4–C6 108°, C4–C6–S7 110°, C6–S7–C8 95°, C6–S7–O9 106°, C8–S7–O9 107°

atom x y z
C1 -0.473 1.919 -2.624
C2 0.424 1.252 -2.176
C3 1.490 0.445 -1.590
C4 1.304 0.262 -0.091
F5 2.416 -0.427 0.382
C6 0.067 -0.532 0.257
S7 -0.160 -0.553 2.054
C8 -1.778 -1.329 2.009
O9 -0.372 0.861 2.445
H10 -1.255 2.513 -3.027
H11 1.527 -0.535 -2.068
H12 2.454 0.927 -1.756
H13 1.277 1.228 0.415
H14 -0.812 -0.052 -0.173
H15 0.158 -1.559 -0.101
H16 -2.122 -1.399 3.038
H17 -1.694 -2.324 1.575
H18 -2.451 -0.699 1.430

# CC(C)/C(Cc1ccco1)=N/O

Bonds of each atom but hydrogen, with their lengths:
C1: C2 1.528, H13 1.091, H14 1.089, H15 1.092
C2: C1 1.528, C3 1.528, C4 1.504, H16 1.091
C3: C2 1.528, H17 1.090, H18 1.090, H19 1.090
C4: C2 1.504, C5 1.507, N11 1.278
C5: C4 1.507, C6 1.493, H20 1.089, H21 1.088
C6: C5 1.493, C7 1.357, O10 1.364
C7: C6 1.357, C8 1.432, H22 1.075
C8: C7 1.432, C9 1.354, H23 1.075
C9: C8 1.354, O10 1.361, H24 1.072
O10: C6 1.364, C9 1.361
N11: C4 1.278, O12 1.412
O12: N11 1.412, H25 0.959

Double bond: C4=N11
Aromatic bonds: C6:C7, C6:O10, C7:C8, C8:C9, C9:O10

Angles: C1–C2–C3 111°, C1–C2–C4 111°, C3–C2–C4 111°, C2–C4–C5 120°, C2–C4–N11 116°, C5–C4–N11 124°, C4–C5–C6 112°, C5–C6–C7 134°, C5–C6–O10 116°, C7–C6–O10 110°, C6–C7–C8 106°, C7–C8–C9 106°, C8–C9–O10 110°, C6–O10–C9 107°, C4–N11–O12 112°

atom x y z
C1 0.331 -2.868 0.621
C2 0.982 -1.630 0.007
C3 0.458 -1.382 -1.407
C4 0.776 -0.423 0.881
C5 -0.603 0.158 1.063
C6 -0.879 1.256 0.089
C7 -0.263 2.430 -0.200
C8 -1.011 3.025 -1.267
C9 -2.022 2.167 -1.543
O10 -1.959 1.080 -0.726
N11 1.825 0.058 1.430
O12 1.531 1.195 2.214
H13 0.540 -3.744 0.006
H14 0.709 -3.056 1.625
H15 -0.754 -2.762 0.677
H16 2.060 -1.790 -0.036
H17 -0.619 -1.214 -1.406
H18 0.660 -2.250 -2.034
H19 0.934 -0.511 -1.857
H20 -1.350 -0.619 0.908
H21 -0.699 0.528 2.082
H22 0.613 2.811 0.293
H23 -0.820 3.962 -1.759
H24 -2.831 2.179 -2.247
H25 2.390 1.399 2.588

# S/C=C/c1cccc(Cc2ccccc2)c1

Bonds of each atom but hydrogen, with their lengths:
S1: C2 1.747, H17 1.338
C2: S1 1.747, C3 1.339, H18 1.082
C3: C2 1.339, C4 1.466, H19 1.086
C4: C3 1.466, C5 1.401, C16 1.395
C5: C4 1.401, C6 1.385, H20 1.081
C6: C5 1.385, C7 1.394, H21 1.082
C7: C6 1.394, C8 1.390, H22 1.082
C8: C7 1.390, C9 1.510, C16 1.395
C9: C8 1.510, C10 1.508, H23 1.092, H24 1.092
C10: C9 1.508, C11 1.392, C15 1.396
C11: C10 1.392, C12 1.394, H25 1.082
C12: C11 1.394, C13 1.389, H26 1.080
C13: C12 1.389, C14 1.393, H27 1.081
C14: C13 1.393, C15 1.388, H28 1.081
C15: C10 1.396, C14 1.388, H29 1.084
C16: C4 1.395, C8 1.395, H30 1.083

Double bond: C2=C3
Aromatic bonds: C4:C5, C4:C16, C5:C6, C6:C7, C7:C8, C8:C16, C10:C11, C10:C15, C11:C12, C12:C13, C13:C14, C14:C15

Angles: S1–C2–C3 127°, C2–C3–C4 126°, C3–C4–C5 123°, C3–C4–C16 118°, C5–C4–C16 118°, C4–C5–C6 120°, C5–C6–C7 120°, C6–C7–C8 120°, C7–C8–C9 121°, C7–C8–C16 119°, C9–C8–C16 120°, C8–C9–C10 113°, C9–C10–C11 121°, C9–C10–C15 120°, C11–C10–C15 119°, C10–C11–C12 121°, C11–C12–C13 120°, C12–C13–C14 120°, C13–C14–C15 120°, C10–C15–C14 121°, C4–C16–C8 122°

atom x y z
S1 -1.243 -4.129 -3.849
C2 -0.048 -3.277 -2.901
C3 -0.255 -2.197 -2.137
C4 0.768 -1.500 -1.352
C5 2.042 -2.032 -1.111
C6 2.967 -1.318 -0.368
C7 2.642 -0.066 0.152
C8 1.383 0.481 -0.069
C9 1.021 1.846 0.465
C10 -0.301 1.871 1.191
C11 -1.357 2.655 0.735
C12 -2.579 2.666 1.405
C13 -2.755 1.887 2.541
C14 -1.705 1.098 3.004
C15 -0.491 1.089 2.332
C16 0.458 -0.250 -0.815
H17 -2.285 -3.359 -3.516
H18 0.934 -3.720 -2.997
H19 -1.252 -1.769 -2.093
H20 2.305 -3.010 -1.488
H21 3.945 -1.740 -0.180
H22 3.370 0.483 0.735
H23 0.985 2.559 -0.361
H24 1.815 2.183 1.135
H25 -1.223 3.264 -0.149
H26 -3.387 3.281 1.036
H27 -3.702 1.892 3.063
H28 -1.836 0.489 3.888
H29 0.320 0.464 2.689
H30 -0.531 0.161 -0.978